Computed bond strengths (isolated molecules, 298.15 K, from a machine-learned potential, ±2 kJ/mol)

CCC1CC(=O)N(N)C1

bond: radicals formed | bond dissociation enthalpy (kJ/mol)
C-H: [CH2]CC1CC(=O)N(N)C1 + hydrogen atom ([H]) | 426.1
C-H: C[CH]C1CC(=O)N(N)C1 + hydrogen atom ([H]) | 414.5
C-H: CC[C]1CC(=O)N(N)C1 + hydrogen atom ([H]) | 405.8
C-H: CCC1[CH]C(=O)N(N)C1 + hydrogen atom ([H]) | 398.0
C-H: CCC1[CH]N(N)C(=O)C1 + hydrogen atom ([H]) | 391.5
C-C: methyl radical ([CH3]) + [CH2]C1CC(=O)N(N)C1 | 376.1
C-C: ethyl radical ([CH2]C) + NN1C[CH]CC1=O | 366.6
N-H: CCC1CC(=O)N([NH])C1 + hydrogen atom ([H]) | 343.9
N-N: CCC1C[N]C(=O)C1 + amino radical ([NH2]) | 317.8

O=C(S)Cc1ccco1

C-H: O=C(S)Cc1c[c]co1 + hydrogen atom ([H]) | 502.7
C-H: O=C(S)Cc1[c]cco1 + hydrogen atom ([H]) | 502.7
C-H: O=C(S)Cc1cc[c]o1 + hydrogen atom ([H]) | 502.4
C-C: [CH2]C(=O)S + [c]1ccco1 | 446.0
S-H: O=C([S])Cc1ccco1 + hydrogen atom ([H]) | 365.1
C-H: O=C(S)[CH]c1ccco1 + hydrogen atom ([H]) | 330.8
C-S: O=[C]Cc1ccco1 + sulfanyl radical ([SH]) | 316.2
C-C: O=[C]S + [CH2]c1ccco1 | 273.5